# Computed bond strengths (gas phase, 298.15 K, from a machine-learned potential, ±0.02 eV)

## FC(F)n1cncn1

bond	radicals formed	bond dissociation enthalpy (eV)
C-N	F[CH]F + C1=NC=N[N]1	4.302
C-H	F[C](F)n1cncn1 + hydrogen atom, [H]	4.513
C-F	fluorine atom, [F] + F[CH]n1cncn1	5.124
C-H	FC(F)n1cn[c]n1 + hydrogen atom, [H]	5.179
C-H	FC(F)n1[c]ncn1 + hydrogen atom, [H]	5.180

## O=CC1CCC(O)CC1

bond	radicals formed	bond dissociation enthalpy (eV)
C-C	formyl radical, [CH]=O + OC1CC[CH]CC1	3.593
C-H	O=C[C]1CCC(O)CC1 + hydrogen atom, [H]	3.760
C-H	O=[C]C1CCC(O)CC1 + hydrogen atom, [H]	3.872
C-H	O=CC1CC[C](O)CC1 + hydrogen atom, [H]	4.084
C-O	O=CC1CC[CH]CC1 + hydroxyl radical, [OH]	4.161
C-H	O=CC1[CH]CC(O)CC1 + hydrogen atom, [H]	4.307
C-H	O=CC1C[CH]C(O)CC1 + hydrogen atom, [H]	4.327
O-H	[O]C1CCC(C=O)CC1 + hydrogen atom, [H]	4.599

## CC1CCCCC1C=O

bond	radicals formed	bond dissociation enthalpy (eV)
C-C	CC1[CH]CCCC1 + formyl radical, [CH]=O	3.580
C-H	CC1CCCC[C]1C=O + hydrogen atom, [H]	3.807
C-H	CC1CCCCC1[C]=O + hydrogen atom, [H]	3.842
C-C	methyl radical, [CH3] + O=CC1[CH]CCCC1	3.865
C-H	C[C]1CCCCC1C=O + hydrogen atom, [H]	4.214
C-H	CC1C[CH]CCC1C=O + hydrogen atom, [H]	4.299
C-H	CC1[CH]CCCC1C=O + hydrogen atom, [H]	4.299
C-H	CC1CC[CH]CC1C=O + hydrogen atom, [H]	4.301
C-H	CC1CCC[CH]C1C=O + hydrogen atom, [H]	4.312
C-H	[CH2]C1CCCCC1C=O + hydrogen atom, [H]	4.413

## OC1C=CCC1

bond	radicals formed	bond dissociation enthalpy (eV)
C-O	hydroxyl radical, [OH] + [CH]1C=CCC1	3.486
C-H	O[C]1C=CCC1 + hydrogen atom, [H]	3.548
C-H	OC1C=C[CH]C1 + hydrogen atom, [H]	3.682
C-H	OC1[CH]CC=C1 + hydrogen atom, [H]	4.221
O-H	[O]C1C=CCC1 + hydrogen atom, [H]	4.578
C-H	OC1C=[C]CC1 + hydrogen atom, [H]	4.913
C-H	OC1[C]=CCC1 + hydrogen atom, [H]	4.970